Effects of one substituent, computed (isolated molecules, 298.15 K, ±0.5 kcal/mol):

Bond dissociation enthalpy

{"substituent": "ethyl", "molecule": "CCc1cnccc1CN", "product": "CCc1cnc[c]c1CN + [H]", "bond_dissociation_enthalpy_kcal_per_mol": 112.7}
{"substituent": "methylthio", "molecule": "CSc1cnccc1CN", "product": "CSc1cnc[c]c1CN + [H]", "bond_dissociation_enthalpy_kcal_per_mol": 112.6}
{"substituent": "carbamoyl", "molecule": "NCc1ccncc1C(N)=O", "product": "NCc1[c]cncc1C(N)=O + [H]", "bond_dissociation_enthalpy_kcal_per_mol": 112.8}
{"substituent": "cyano", "molecule": "N#Cc1cnccc1CN", "product": "N#Cc1cnc[c]c1CN + [H]", "bond_dissociation_enthalpy_kcal_per_mol": 113.7}
{"substituent": "vinyl", "molecule": "C=Cc1cnccc1CN", "product": "C=Cc1cnc[c]c1CN + [H]", "bond_dissociation_enthalpy_kcal_per_mol": 112.9}

Deprotonation enthalpy

{"substituent": "methyl", "molecule": "CC(=O)OC(C)C[N+](=O)[O-]", "product": "[CH2-]C(=O)OC(C)C[N+](=O)[O-]", "deprotonation_enthalpy_kcal_per_mol": 362.4}
{"substituent": "dimethylamino", "molecule": "CC(=O)OC(C[N+](=O)[O-])N(C)C", "product": "[CH2-]C(=O)OC(C[N+](=O)[O-])N(C)C", "deprotonation_enthalpy_kcal_per_mol": 359.0}
{"substituent": "H", "molecule": "CC(=O)OCC[N+](=O)[O-]", "product": "[CH2-]C(=O)OCC[N+](=O)[O-]", "deprotonation_enthalpy_kcal_per_mol": 361.5}
{"substituent": "trifluoromethoxy", "molecule": "CC(=O)OC(C[N+](=O)[O-])OC(F)(F)F", "product": "[CH2-]C(=O)OC(C[N+](=O)[O-])OC(F)(F)F", "deprotonation_enthalpy_kcal_per_mol": 351.3}
{"substituent": "isopropenyl", "molecule": "C=C(C)C(C[N+](=O)[O-])OC(C)=O", "product": "C=C(C)C(C[N+](=O)[O-])OC([CH2-])=O", "deprotonation_enthalpy_kcal_per_mol": 359.0}

Esterification with methanol with CO

{"substituent": "chloromethyl", "molecule": "CN(C)N(CCl)C(=O)O", "product": "COC(=O)N(CCl)N(C)C + O", "reaction_enthalpy_kcal_per_mol": -4.7}
{"substituent": "phenoxy", "molecule": "CN(C)N(Oc1ccccc1)C(=O)O", "product": "COC(=O)N(Oc1ccccc1)N(C)C + O", "reaction_enthalpy_kcal_per_mol": -3.2}
{"substituent": "propargyl", "molecule": "C#CCN(C(=O)O)N(C)C", "product": "C#CCN(C(=O)OC)N(C)C + O", "reaction_enthalpy_kcal_per_mol": -4.0}
{"substituent": "acetamido", "molecule": "CC(=O)NN(C(=O)O)N(C)C", "product": "COC(=O)N(NC(C)=O)N(C)C + O", "reaction_enthalpy_kcal_per_mol": -2.1}
{"substituent": "H", "molecule": "CN(C)NC(=O)O", "product": "COC(=O)NN(C)C + O", "reaction_enthalpy_kcal_per_mol": -4.0}